Computed conformers (isolated molecules, atoms numbered as in the SMILES, hydrogens last, from a machine-learned potential, ±0.004 eV)

CCOc1cc(NC(=O)[C@H]2C[C@H](C#N)CN2)ncn1:

conformer	shape	relative energy (eV)
1	C1-C2-O3-C4 179°; C2-O3-C4-C5 180°; C5-C6-N7-C8 0°; C6-N7-C8-O9 0°; N7-C8-C10-C11 -136°; hydrogen bond N7-H···N16 2.12 Å	0.000
2	C1-C2-O3-C4 -82°; C2-O3-C4-C5 178°; C5-C6-N7-C8 0°; C6-N7-C8-O9 1°; N7-C8-C10-C11 -132°; hydrogen bond N7-H···N16 2.12 Å	0.015
3	C1-C2-O3-C4 -179°; C2-O3-C4-C5 -179°; C5-C6-N7-C8 2°; C6-N7-C8-O9 0°; N7-C8-C10-C11 -117°; hydrogen bond N7-H···N16 2.11 Å	0.042
4	C1-C2-O3-C4 -82°; C2-O3-C4-C5 178°; C5-C6-N7-C8 0°; C6-N7-C8-O9 0°; N7-C8-C10-C11 -118°; hydrogen bond N7-H···N16 2.10 Å	0.056

C=C/C=C(\C(N)=O)C(=O)Cl:

conformer	shape	relative energy (eV)
1	C1-C2-C3-C4 180°; C3-C4-C5-N6 -155°; C4-C5-N6-H15 -13°; C3-C4-C8-O9 164°; hydrogen bond N6-H···O9 1.95 Å	0.000
2	C1-C2-C3-C4 179°; C3-C4-C5-N6 -82°; C4-C5-N6-H15 -15°; C3-C4-C8-O9 -6°	0.171
3	C1-C2-C3-C4 40°; C3-C4-C5-N6 -132°; C4-C5-N6-H15 -171°; C3-C4-C8-O9 161°; hydrogen bond N6-H···O9 2.13 Å	0.289

CCc1ccc2nc(-c3ccccc3)[nH]c2c1:

conformer	shape	relative energy (eV)
1	C1-C2-C3-C4 -79°; N7-C8-C9-C10 177°	0.000
2	C1-C2-C3-C4 -21°; N7-C8-C9-C10 175°	0.052